# Reaction energies, calculated (isolated molecules, 298.15 K, machine-learned potential, ±0.02 eV)

reaction: type, reaction enthalpy (eV), Gibbs energy of reaction (eV)
- ON=Cc1ccsc1 + [H][H] → ONCc1ccsc1: hydrogenation of the C=N bond, -0.491, -0.127
- CC=CCOOC + Cl → CCC(Cl)COOC: addition of hydrogen chloride to the C=C bond, -0.658, -0.188